Isomers of C17H29ClO4Si, computed (isolated molecules, 298.15 K, machine-learned potential, ±1.4 kJ/mol)

isomer: relative enthalpy (kJ/mol)
COC(=O)[C@H]1C[C@@H]([Si](C)(C)CCl)CC[C@H]1OC(=O)C1CCCC1: 0.0
COC(=O)[C@H]1C[C@@H]([Si](C)(C)CCl)CC[C@@H]1OC(=O)C1CCCC1: 1.9
COC(=O)[C@H]1C[C@H]([Si](C)(C)CCl)CC[C@@H]1OC(=O)C1CCCC1: 4.6
COC(=O)[C@H]1C[C@H]([Si](C)(C)CCl)CC[C@H]1OC(=O)C1CCCC1: 7.7